Calculated electron affinities of radicals (gas phase, 298.15 K, machine-learned potential, ±0.019 eV)

radical	anion	electron affinity (eV)
O=C(O)[CH]C1C=C1	O=C(O)[CH-]C1C=C1	1.604
[O]C(=O)CC1C=C1	O=C([O-])CC1C=C1	3.285